## Electron affinities of radicals (computed, isolated molecules, 298.15 K, ±2 kJ/mol)

radical                        anion                           electron affinity (kJ/mol)
C=CC[N]C(=O)C(CN)C(C)(C)C      C=CC[N-]C(=O)C(CN)C(C)(C)C      293
C=CCNC(=O)[C](CN)C(C)(C)C      C=CCNC(=O)[C-](CN)C(C)(C)C      152
CN([CH]C#N)[N+](=O)[O-]        CN([CH-]C#N)[N+](=O)[O-]        206
N#C[CH]C=COCC1CC1              N#C[CH-]C=COCC1CC1              148
C(#CC1CCCCC[N]1)c1ccccc1       C(#CC1CCCCC[N-]1)c1ccccc1       112
C=CCC([O])C=CC(=O)c1ccc(C)cc1  C=CCC([O-])C=CC(=O)c1ccc(C)cc1  256
[NH]c1ccc(C2CCCCC2)cc1         [NH-]c1ccc(C2CCCCC2)cc1         151
C=CC1CCC[N]1                   C=CC1CCC[N-]1                   86